## Reaction energies, computed (gas phase, 298.15 K, from a machine-learned potential, ±3 kJ/mol)

reaction: ΔH (kJ/mol); ΔG (kJ/mol)
- C[Si](C)(C)C=CCBr + Cl ⇌ C[Si](C)(C)C=CCCl + Br: 11; 11
- C[Si](C)(C)C=CCBr + Cl ⇌ C[Si](C)(C)CC(Cl)CBr: -69; -20
- C[Si](C)(C)C=CCBr + ClCl ⇌ C[Si](C)(C)C=CC(Cl)Br + Cl: -110; -106
- C[Si](C)(C)C=CCBr + Br ⇌ C[Si](C)(C)CC(Br)CBr: -78; -29
- C[Si](C)(C)C=CCBr + N ⇌ C[Si](C)(C)C=CCN + Br: 20; 22
- C[Si](C)(C)C=CCBr + [H][H] ⇌ C[Si](C)(C)CCCBr: -124; -87
- C[Si](C)(C)C=CCBr + C ⇌ CBr + CC=C[Si](C)(C)C: 11; 6
- C[Si](C)(C)C=CCBr + C ⇌ C=C[Si](C)(C)C + CCBr: 18; 10
- Cc1ccc(C=CCBr)cc1 + Cl ⇌ Cc1ccc(C(Cl)CCBr)cc1: -54; -7
- Cc1ccc(C=CCBr)cc1 + O[N+](=O)[O-] ⇌ Cc1ccc(C=CCBr)cc1[N+](=O)[O-] + O: -119; -109
- Cc1ccc(C=CCBr)cc1 + [H][H] ⇌ Cc1ccc(CCCBr)cc1: -114; -76
- Cc1ccc(C=CCBr)cc1 + Br ⇌ Cc1ccc(CC(Br)CBr)cc1: -65; -16
- Cc1ccc(C=CCBr)cc1 + C ⇌ CBr + CC=Cc1ccc(C)cc1: 17; 10
- Cc1ccc(C=CCBr)cc1 + BrBr ⇌ Cc1ccc(C(Br)C(Br)CBr)cc1: -104; -53
- Cc1ccc(C=CCBr)cc1 + Cl ⇌ Cc1ccc(CC(Cl)CBr)cc1: -56; -8
- Cc1ccc(C=CCBr)cc1 + ClCl ⇌ Cc1ccc(C=CC(Cl)Br)cc1 + Cl: -109; -106